Calculated positions (Å) and forces (eV/Å, ±0.009), a distorted molecule. Atoms in the order of the SMILES, hydrogens last

## CC(=O)N[C@H]1N[C@@H]1C

Energy above the relaxed shape: 4.286 eV

18
positions, forces
C 1.859 -0.025 2.559 6.403 1.245 2.498
C 1.441 0.310 1.276 -0.633 9.840 -2.885
O 1.487 1.567 0.822 0.280 -4.443 1.621
N 0.823 -0.562 0.600 -3.625 -3.298 -4.596
C 0.037 -0.362 -0.702 1.983 1.766 -1.568
N -0.748 -1.505 -1.182 0.008 0.736 3.626
C -1.485 -0.255 -0.813 7.524 -0.797 -6.319
C -2.001 0.566 -1.890 4.300 3.945 -2.470
H 3.200 0.321 2.538 -4.019 -0.931 0.309
H 1.914 -1.056 2.666 -0.103 -1.893 0.760
H 1.442 0.499 3.410 -0.179 0.103 -0.273
H 0.654 -1.439 1.029 -0.174 -0.882 0.054
H 0.688 0.309 -1.561 -1.861 -2.023 2.855
H -0.709 -1.585 -2.143 0.260 -0.147 -2.324
H -1.948 -0.248 -0.004 -4.236 -0.399 6.910
H -2.901 0.200 -2.131 -3.529 -0.805 -1.391
H -1.277 0.711 -3.040 -1.985 -0.940 3.730
H -2.029 1.635 -1.523 -0.413 -1.076 -0.539